## Conformers (computed, isolated molecules, atoms numbered as in the SMILES, hydrogens last, machine-learned potential, ±0.1 kcal/mol)

### O=C1NC(=O)[C@@H](B(O)O)[C@H]1Oc1ccccc1

conformer	shape	energy above the lowest (kcal/mol)
1	C4-C6-B7-O8 -15°; C6-B7-O8-H20 0°; C6-B7-O9-H21 178°; C6-C10-O11-C12 -156°; C10-O11-C12-C13 158°; hydrogen bond O8-H···O5 2.00 Å	0.00
2	C4-C6-B7-O8 -41°; C6-B7-O8-H20 7°; C6-B7-O9-H21 -8°; C6-C10-O11-C12 -147°; C10-O11-C12-C13 151°; hydrogen bond O8-H···O5 2.07 Å	1.03
3	C4-C6-B7-O8 -16°; C6-B7-O8-H20 1°; C6-B7-O9-H21 178°; C6-C10-O11-C12 -150°; C10-O11-C12-C13 69°; hydrogen bond O8-H···O5 2.00 Å	1.29
4	C4-C6-B7-O8 36°; C6-B7-O8-H20 177°; C6-B7-O9-H21 -177°; C6-C10-O11-C12 -88°; C10-O11-C12-C13 -167°	6.15

### O=C1NC(=O)[C@@H](Br)[C@H]1F

conformer	shape	energy above the lowest (kcal/mol)
1	differs in other angles	0.00
2	differs in other angles	0.89

12
O=C1NC(=O)[C@@H](Br)[C@H]1F conformer 1, 0.00 kcal/mol
O -0.914 -1.487 -1.807
C -0.521 -0.681 -1.014
N -1.247 0.364 -0.463
C -0.597 1.041 0.556
O -0.994 2.024 1.116
C 0.697 0.280 0.825
Br 0.375 -0.860 2.353
C 0.893 -0.536 -0.449
F 1.507 -1.733 -0.285
H -2.185 0.591 -0.752
H 1.513 0.943 1.084
H 1.473 0.055 -1.164

12
O=C1NC(=O)[C@@H](Br)[C@H]1F conformer 2, 0.89 kcal/mol
O 0.959 -2.070 1.157
C 0.463 -1.156 0.562
N -0.197 -1.223 -0.651
C -0.590 0.004 -1.171
O -1.242 0.168 -2.161
C 0.047 1.056 -0.266
Br -1.030 2.619 -0.047
C 0.379 0.308 1.019
F -0.658 0.373 1.918
H -0.389 -2.094 -1.121
H 0.970 1.376 -0.748
H 1.288 0.640 1.511

### O=C(O)[C@H]1C(=O)NC(=O)[C@H]1CCO

conformer	shape	energy above the lowest (kcal/mol)
1	O1-C2-O3-H14 177°; O1-C2-C4-C5 -161°; C8-C10-C11-C12 51°; C10-C11-C12-O13 55°; C11-C12-O13-H22 172°; hydrogen bond O3-H···O6 1.81 Å	0.00
2	O1-C2-O3-H14 -1°; O1-C2-C4-C5 150°; C8-C10-C11-C12 -157°; C10-C11-C12-O13 -46°; C11-C12-O13-H22 -58°; hydrogen bond O13-H···O1 2.07 Å	0.88
3	O1-C2-O3-H14 -180°; O1-C2-C4-C5 -165°; C8-C10-C11-C12 76°; C10-C11-C12-O13 -43°; C11-C12-O13-H22 179°; hydrogen bond O3-H···O6 1.77 Å	1.13
4	O1-C2-O3-H14 1°; O1-C2-C4-C5 -46°; C8-C10-C11-C12 -71°; C10-C11-C12-O13 82°; C11-C12-O13-H22 -54°; hydrogen bond O13-H···O9 1.88 Å	1.76
5	O1-C2-O3-H14 2°; O1-C2-C4-C5 -57°; C8-C10-C11-C12 -76°; C10-C11-C12-O13 -62°; C11-C12-O13-H22 171°	2.15

### O=C(O)[C@H]1C(=O)NC(=O)[C@@H]1CCO

conformer	shape	energy above the lowest (kcal/mol)
1	O1-C2-O3-H14 172°; O1-C2-C4-C5 -146°; C8-C10-C11-C12 176°; C10-C11-C12-O13 -58°; C11-C12-O13-H22 87°; hydrogen bond O3-H···O6 1.82 Å; hydrogen bond O13-H···O1 1.99 Å	0.00
2	O1-C2-O3-H14 174°; O1-C2-C4-C5 -148°; C8-C10-C11-C12 167°; C10-C11-C12-O13 65°; C11-C12-O13-H22 -91°; hydrogen bond O3-H···O6 1.81 Å; hydrogen bond O13-H···O1 1.99 Å	0.36
3	O1-C2-O3-H14 171°; O1-C2-C4-C5 -144°; C8-C10-C11-C12 -42°; C10-C11-C12-O13 -51°; C11-C12-O13-H22 179°; hydrogen bond O3-H···O6 1.87 Å	1.80
4	O1-C2-O3-H14 173°; O1-C2-C4-C5 -149°; C8-C10-C11-C12 79°; C10-C11-C12-O13 57°; C11-C12-O13-H22 59°; hydrogen bond O3-H···O6 1.85 Å	3.57
5	O1-C2-O3-H14 172°; O1-C2-C4-C5 -146°; C8-C10-C11-C12 68°; C10-C11-C12-O13 59°; C11-C12-O13-H22 -172°; hydrogen bond O3-H···O6 1.85 Å	4.08

### O=C(O)[C@H]1C(=O)NC(=O)[C@H]1CCl

conformer	shape	energy above the lowest (kcal/mol)
1	O1-C2-O3-H13 177°; O1-C2-C4-C5 -160°; C8-C10-C11-Cl12 64°; hydrogen bond O3-H···O6 1.81 Å	0.00
2	O1-C2-O3-H13 1°; O1-C2-C4-C5 -70°; C8-C10-C11-Cl12 -179°	1.80
3	O1-C2-O3-H13 -1°; O1-C2-C4-C5 119°; C8-C10-C11-Cl12 -176°	3.44
4	O1-C2-O3-H13 1°; O1-C2-C4-C5 179°; C8-C10-C11-Cl12 60°	3.71
5	O1-C2-O3-H13 176°; O1-C2-C4-C5 -158°; C8-C10-C11-Cl12 -63°; hydrogen bond O3-H···O6 1.79 Å	4.74

18
O=C(O)[C@H]1C(=O)NC(=O)[C@H]1CCl conformer 1, 0.00 kcal/mol
O -1.481 -1.643 1.479
C -1.658 -0.752 0.694
O -2.765 -0.018 0.683
C -0.650 -0.467 -0.413
C -0.709 0.918 -1.032
O -1.699 1.597 -1.198
N 0.563 1.246 -1.416
C 1.538 0.383 -0.927
O 2.719 0.500 -1.111
C 0.835 -0.676 -0.084
C 1.225 -0.474 1.374
Cl 0.642 1.108 1.968
H -2.693 0.678 0.001
H -0.929 -1.149 -1.222
H 0.788 2.112 -1.880
H 1.193 -1.659 -0.383
H 2.306 -0.472 1.466
H 0.775 -1.232 2.002

18
O=C(O)[C@H]1C(=O)NC(=O)[C@H]1CCl conformer 2, 1.80 kcal/mol
O 0.755 -1.835 -0.639
C 0.051 -1.070 -1.246
O -0.240 -1.187 -2.544
C -0.646 0.114 -0.612
C -1.745 -0.465 0.287
O -2.751 -1.017 -0.068
N -1.351 -0.266 1.594
C -0.170 0.441 1.741
O 0.391 0.659 2.782
C 0.241 0.917 0.355
C 1.744 0.855 0.182
Cl 2.190 1.457 -1.437
H 0.211 -1.982 -2.861
H -1.100 0.722 -1.388
H -1.864 -0.639 2.377
H -0.063 1.965 0.295
H 2.119 -0.159 0.263
H 2.227 1.489 0.918

18
O=C(O)[C@H]1C(=O)NC(=O)[C@H]1CCl conformer 3, 3.44 kcal/mol
O 1.816 0.133 -2.222
C 1.194 -0.233 -1.270
O 1.697 -1.045 -0.312
C -0.254 0.109 -0.984
C -1.045 -1.203 -0.942
O -1.258 -1.946 -1.861
N -1.449 -1.399 0.365
C -1.106 -0.381 1.233
O -1.270 -0.387 2.424
C -0.530 0.750 0.390
C 0.597 1.451 1.117
Cl 1.170 2.847 0.169
H 2.603 -1.254 -0.573
H -0.598 0.717 -1.814
H -1.912 -2.242 0.667
H -1.343 1.468 0.263
H 0.241 1.821 2.072
H 1.447 0.796 1.279

18
O=C(O)[C@H]1C(=O)NC(=O)[C@H]1CCl conformer 4, 3.71 kcal/mol
O -1.351 -0.766 -2.098
C -1.445 -0.618 -0.907
O -2.158 -1.413 -0.110
C -0.769 0.534 -0.191
C -0.983 0.608 1.318
O -2.025 0.617 1.912
N 0.267 0.745 1.899
C 1.323 0.783 1.015
O 2.481 0.923 1.306
C 0.761 0.613 -0.393
C 1.456 -0.552 -1.074
Cl 1.190 -2.071 -0.173
H -2.535 -2.102 -0.674
H -1.236 1.427 -0.608
H 0.388 0.843 2.895
H 1.028 1.508 -0.957
H 1.081 -0.707 -2.079
H 2.527 -0.373 -1.079

### O=C(O)[C@H]1C(=O)NC(=O)[C@@H]1CCl

conformer	shape	energy above the lowest (kcal/mol)
1	O1-C2-O3-H13 172°; O1-C2-C4-C5 -145°; C8-C10-C11-Cl12 -64°; hydrogen bond O3-H···O6 1.87 Å	0.00
2	O1-C2-O3-H13 2°; O1-C2-C4-C5 -86°; C8-C10-C11-Cl12 179°	2.38
3	O1-C2-O3-H13 -2°; O1-C2-C4-C5 126°; C8-C10-C11-Cl12 -62°	2.85
4	O1-C2-O3-H13 169°; O1-C2-C4-C5 -135°; C8-C10-C11-Cl12 -178°; hydrogen bond O3-H···O6 1.93 Å	2.95
5	O1-C2-O3-H13 -1°; O1-C2-C4-C5 108°; C8-C10-C11-Cl12 177°	3.68

18
O=C(O)[C@H]1C(=O)NC(=O)[C@@H]1CCl conformer 1, 0.00 kcal/mol
O 0.179 2.662 -0.358
C 0.877 1.730 -0.644
O 2.102 1.875 -1.144
C 0.385 0.296 -0.508
C 1.460 -0.691 -0.095
O 2.589 -0.743 -0.534
N 0.925 -1.515 0.857
C -0.370 -1.172 1.245
O -1.033 -1.776 2.039
C -0.740 0.105 0.503
C -2.143 0.048 -0.058
Cl -2.289 -1.238 -1.290
H 2.541 1.005 -1.189
H 0.061 -0.019 -1.505
H 1.430 -2.289 1.260
H -0.715 0.922 1.229
H -2.404 0.987 -0.535
H -2.853 -0.187 0.728

18
O=C(O)[C@H]1C(=O)NC(=O)[C@@H]1CCl conformer 2, 2.38 kcal/mol
O 2.426 -0.596 0.400
C 1.452 -1.234 0.104
O 1.470 -2.536 -0.199
C 0.052 -0.669 0.058
C -0.576 -0.732 1.455
O -0.612 -1.675 2.196
N -1.124 0.512 1.704
C -0.899 1.453 0.716
O -1.338 2.573 0.703
C -0.001 0.807 -0.329
C -0.520 1.089 -1.722
Cl 0.558 0.357 -2.938
H 2.384 -2.834 -0.103
H -0.559 -1.290 -0.598
H -1.641 0.716 2.545
H 0.994 1.243 -0.210
H -0.559 2.157 -1.908
H -1.508 0.660 -1.873

18
O=C(O)[C@H]1C(=O)NC(=O)[C@@H]1CCl conformer 3, 2.85 kcal/mol
O -2.268 -1.211 -1.599
C -1.614 -0.305 -1.167
O -2.083 0.951 -1.014
C -0.187 -0.406 -0.691
C 0.695 0.618 -1.406
O 0.823 0.751 -2.592
N 1.333 1.365 -0.435
C 1.006 1.030 0.863
O 1.453 1.538 1.857
C -0.022 -0.094 0.805
C 0.414 -1.260 1.669
Cl 1.950 -1.955 1.081
H -2.991 0.955 -1.342
H 0.178 -1.399 -0.943
H 1.990 2.094 -0.660
H -0.946 0.307 1.228
H -0.322 -2.058 1.659
H 0.589 -0.922 2.686

18
O=C(O)[C@H]1C(=O)NC(=O)[C@@H]1CCl conformer 4, 2.95 kcal/mol
O -1.753 -1.653 -1.181
C -1.684 -1.133 -0.106
O -2.520 -1.431 0.892
C -0.659 -0.044 0.221
C -0.006 -0.290 1.569
O -0.584 -0.477 2.617
N 1.351 -0.280 1.386
C 1.748 -0.082 0.065
O 2.888 -0.019 -0.305
C 0.488 0.069 -0.777
C 0.560 1.390 -1.523
Cl -0.907 1.648 -2.492
H -2.194 -1.040 1.721
H -1.226 0.888 0.297
H 2.008 -0.424 2.138
H 0.440 -0.750 -1.495
H 1.412 1.398 -2.194
H 0.639 2.229 -0.834